Calculated conformers (gas phase, atoms numbered as in the SMILES, hydrogens last, ±0.1 kcal/mol)

NNc1ccnc2cncnc12

conformer: shape | relative energy (kcal/mol)
- 1: H13-N1-N2-C3 -43°; N1-N2-C3-C4 -15° | 0.00
- 2: H13-N1-N2-C3 -137°; N1-N2-C3-C4 16° | 0.17
- 3: H13-N1-N2-C3 -42°; N1-N2-C3-C4 145° | 4.63

N#CCC(=O)C[C@H](O)[C@H]1CO1

- 1: C2-C3-C4-O5 -134°; C3-C4-C6-C7 92°; C4-C6-C7-O8 -60°; C6-C7-O8-H17 -164°; C6-C7-C9-C10 86°; hydrogen bond O8-H···O11 2.18 Å | 0.00
- 2: C2-C3-C4-O5 127°; C3-C4-C6-C7 -95°; C4-C6-C7-O8 55°; C6-C7-O8-H17 -168°; C6-C7-C9-C10 91°; hydrogen bond O8-H···O11 2.20 Å | 0.27
- 3: C2-C3-C4-O5 -146°; C3-C4-C6-C7 174°; C4-C6-C7-O8 -169°; C6-C7-O8-H17 -164°; C6-C7-C9-C10 85°; hydrogen bond O8-H···O11 2.16 Å | 1.06
- 4: C2-C3-C4-O5 -150°; C3-C4-C6-C7 178°; C4-C6-C7-O8 -62°; C6-C7-O8-H17 68°; C6-C7-C9-C10 -138°; hydrogen bond O8-H···O5 2.18 Å | 1.20